Computed positions (Å) and forces (kcal/mol/Å, ±0.2), distorted molecules. Atoms in the order of the SMILES, hydrogens last

# C=C/C=C(\C(=O)CC(C)=O)C1CCC1

Energy above the relaxed shape: 14.6 kcal/mol

atom	x (Å)	y (Å)	z (Å)	Fx (kcal/mol/Å)	Fy (kcal/mol/Å)	Fz (kcal/mol/Å)
C1	-1.316	3.162	2.035	-14.1	3.0	-6.9
C2	-0.436	2.200	1.716	-59.8	6.9	-71.8
C3	-0.640	1.485	0.406	18.3	-3.4	32.6
C4	0.131	0.444	-0.025	-42.9	40.5	-18.7
C5	1.283	-0.015	0.712	40.7	-18.5	14.1
O6	2.035	0.693	1.360	-6.5	9.4	1.1
C7	1.576	-1.504	0.674	-21.7	-14.6	19.4
C8	0.390	-2.253	1.353	2.7	-22.8	-20.8
C9	0.173	-1.975	2.817	-29.3	43.2	-45.9
O10	-0.279	-3.057	0.712	12.5	22.0	16.9
C11	-0.231	-0.229	-1.312	23.4	37.6	-26.5
C12	-1.196	0.436	-2.373	-39.8	-64.3	31.7
C13	-0.363	-0.178	-3.494	28.1	34.3	16.8
C14	0.822	-0.226	-2.465	5.9	0.4	-15.5
H15	-2.196	3.448	1.406	23.0	-11.2	10.8
H16	-1.213	3.706	2.951	0.8	5.8	8.3
H17	0.394	1.976	2.278	36.4	-10.1	28.4
H18	-1.521	1.775	-0.179	9.0	-2.3	6.6
H19	1.625	-1.888	-0.326	1.7	-2.5	-12.3
H20	2.498	-1.748	1.220	-6.2	8.9	-3.5
H21	-0.580	-2.592	3.206	-23.5	-17.4	10.4
H22	-0.128	-0.899	2.887	5.4	-18.1	4.4
H23	1.060	-2.105	3.322	46.4	-3.6	28.4
H24	-0.483	-1.222	-1.085	-15.9	-35.2	-1.5
H25	-1.172	1.480	-2.301	6.3	35.7	-3.8
H26	-2.263	0.095	-2.273	20.4	9.9	-5.3
H27	-0.235	0.423	-4.385	3.6	4.1	-2.1
H28	-0.655	-1.140	-3.799	-13.6	-29.3	-2.2
H29	1.412	0.708	-2.521	-9.4	-6.9	5.8
H30	1.526	-1.055	-2.541	-2.2	-1.6	1.2

# O=C/C=C\OCc1ccc(Cl)cc1

Energy above the relaxed shape: 167.9 kcal/mol

atom	x (Å)	y (Å)	z (Å)	Fx (kcal/mol/Å)	Fy (kcal/mol/Å)	Fz (kcal/mol/Å)
O1	-0.605	-0.016	5.068	17.9	-8.8	-72.9
C2	-0.118	-0.250	3.908	-97.2	-14.1	128.7
C3	-0.797	-1.007	2.893	8.1	55.7	122.8
C4	-0.127	-1.146	1.835	-42.1	-47.7	-241.1
O5	1.010	-0.644	1.304	-9.3	19.9	74.0
C6	1.361	-0.851	-0.055	79.1	-54.8	54.3
C7	0.588	0.000	-0.969	44.6	-210.6	-8.2
C8	0.047	-0.615	-2.020	-110.4	-35.6	-166.2
C9	-0.842	0.020	-3.093	266.0	291.9	609.6
C10	-0.902	1.501	-2.740	41.8	-78.9	43.5
Cl11	-1.811	2.449	-3.738	-25.2	35.6	-30.0
C12	-0.237	2.106	-1.551	-40.9	-93.6	-63.1
C13	0.415	1.184	-0.670	-21.9	300.6	24.7
H14	0.856	-0.021	3.821	82.8	25.3	-23.3
H15	-1.783	-1.281	3.119	-22.3	-16.6	-7.4
H16	-0.936	-1.566	0.946	62.5	11.4	41.8
H17	1.217	-1.981	-0.107	9.6	33.1	-27.5
H18	2.587	-0.596	0.080	-76.0	-16.3	-26.4
H19	0.039	-1.678	-2.288	21.7	3.3	23.9
H20	-1.107	-0.256	-3.796	-186.3	-203.1	-476.7
H21	-0.393	3.149	-1.508	5.6	20.2	17.2
H22	0.957	1.712	0.126	-8.0	-17.0	2.4

# CC#CC/C=C\c1ccco1

Energy above the relaxed shape: 16.1 kcal/mol

atom	x (Å)	y (Å)	z (Å)	Fx (kcal/mol/Å)	Fy (kcal/mol/Å)	Fz (kcal/mol/Å)
C1	-1.144	-0.373	3.651	-28.5	3.9	35.4
C2	-0.704	0.396	2.546	49.7	83.8	-112.6
C3	-0.283	1.093	1.579	-39.0	-65.8	99.4
C4	0.200	1.879	0.465	-3.6	-32.9	-38.3
C5	-0.772	1.784	-0.720	7.2	-15.9	-11.9
C6	-0.761	0.847	-1.727	35.6	46.1	85.2
C7	0.154	-0.205	-1.815	50.4	-77.6	25.4
C8	0.893	-1.009	-0.898	-10.7	37.3	-25.1
C9	1.599	-1.991	-1.643	-62.5	49.2	-44.8
C10	1.150	-1.816	-2.941	33.3	-25.8	-2.2
O11	0.331	-0.783	-3.052	-19.3	22.3	-1.2
H12	-0.387	-1.063	3.953	9.6	-13.9	5.3
H13	-1.373	0.273	4.536	3.7	-10.6	-16.3
H14	-2.058	-0.913	3.396	2.7	-1.9	3.0
H15	1.163	1.473	0.127	-1.4	1.1	2.9
H16	0.371	2.885	0.746	-1.1	23.9	5.8
H17	-1.545	2.529	-0.720	-6.5	4.3	-3.5
H18	-1.405	0.924	-2.498	-50.8	8.7	-53.6
H19	0.960	-0.823	0.154	-2.1	-0.7	6.5
H20	2.227	-2.717	-1.317	37.7	-42.8	21.1
H21	1.398	-2.315	-3.892	-4.3	7.3	19.4

# CC(=O)Cc1cccc([N+](=O)[O-])c1

Energy above the relaxed shape: 233.5 kcal/mol

atom	x (Å)	y (Å)	z (Å)	Fx (kcal/mol/Å)	Fy (kcal/mol/Å)	Fz (kcal/mol/Å)
C1	2.238	-0.652	1.839	216.8	-233.6	-15.7
C2	1.471	0.338	2.217	103.9	58.1	-384.6
O3	0.807	0.443	3.020	-285.7	52.2	422.4
C4	0.966	1.241	0.890	52.9	112.7	261.4
C5	-0.044	0.843	0.205	-170.8	-93.0	-129.5
C6	-1.302	0.676	0.702	-113.7	-75.1	29.3
C7	-2.329	-0.125	-0.020	-84.6	55.6	148.2
C8	-2.287	-0.486	-1.252	-48.3	-40.8	-99.3
C9	-1.134	-0.195	-1.792	212.8	62.6	16.6
N10	-0.719	-0.613	-2.999	5.9	-80.8	-272.8
O11	0.429	-0.587	-3.886	-41.5	28.9	122.9
O12	-1.625	-1.132	-3.739	-2.0	13.6	57.4
C13	0.025	0.366	-1.139	50.7	18.0	-8.8
H14	2.312	-1.658	2.710	-3.7	74.8	-49.5
H15	3.381	-0.314	1.679	-56.6	-16.5	7.2
H16	2.013	-1.276	0.916	-5.9	35.6	19.5
H17	1.703	1.467	0.365	152.8	50.7	-105.7
H18	0.702	2.192	1.621	12.7	-42.3	-50.5
H19	-1.715	0.737	1.752	33.0	19.6	-23.2
H20	-3.436	-0.326	0.404	66.8	17.7	1.4
H21	-2.962	-0.905	-2.010	-10.5	-3.2	29.5
H22	1.157	0.488	-1.674	-85.1	-14.9	23.8

# C=NCOC(C)=O

Energy above the relaxed shape: 77.2 kcal/mol

atom	x (Å)	y (Å)	z (Å)	Fx (kcal/mol/Å)	Fy (kcal/mol/Å)	Fz (kcal/mol/Å)
C1	-0.210	1.622	-1.972	-16.6	38.7	9.5
N2	-0.227	2.130	-0.760	-25.7	-11.7	-65.5
C3	-0.273	1.323	0.382	270.3	-48.6	-138.7
O4	-0.121	-0.094	-0.023	-7.9	9.9	87.6
C5	0.105	-0.839	1.275	-20.9	-145.0	-305.6
C6	0.169	-2.420	0.795	-0.9	134.3	-100.5
O7	0.169	-0.322	2.236	15.5	100.1	223.9
H8	-0.308	2.520	-2.737	12.0	-57.2	23.9
H9	-0.239	0.485	-2.274	3.3	56.0	16.0
H10	0.853	1.719	0.897	-71.5	-32.6	-19.2
H11	-0.929	1.535	0.995	-156.6	37.7	132.2
H12	0.231	-2.912	1.623	10.6	-82.2	105.2
H13	0.969	-2.549	0.044	1.2	3.6	21.9
H14	-0.708	-2.578	0.188	-12.7	-3.0	9.3

# FC(F)/C=C/C=C\C=C/Oc1ccccc1

Energy above the relaxed shape: 8.7 kcal/mol

atom	x (Å)	y (Å)	z (Å)	Fx (kcal/mol/Å)	Fy (kcal/mol/Å)	Fz (kcal/mol/Å)
F1	-0.733	-6.702	1.601	-0.1	0.1	-0.4
C2	-1.554	-5.711	1.151	-0.4	2.3	2.8
F3	-2.630	-6.335	0.594	-0.3	-0.5	-0.7
C4	-0.855	-4.878	0.145	-50.2	70.0	119.3
C5	-0.682	-3.561	0.318	-1.5	1.2	3.0
C6	0.017	-2.718	-0.631	-0.2	-0.9	0.3
C7	0.215	-1.388	-0.503	0.1	0.1	-0.4
C8	-0.267	-0.554	0.575	0.2	0.3	0.0
C9	0.046	0.745	0.695	0.1	-0.8	-0.6
O10	0.927	1.337	-0.157	0.2	-0.3	-0.3
C11	0.840	2.699	-0.320	0.4	0.7	0.0
C12	-0.359	3.392	-0.219	-0.7	-0.2	0.0
C13	-0.365	4.769	-0.431	0.2	-0.5	0.2
C14	0.808	5.440	-0.751	-0.1	0.3	-0.1
C15	1.999	4.728	-0.862	-0.3	-1.2	0.1
C16	2.022	3.357	-0.644	0.0	0.9	-0.2
H17	-1.902	-5.145	2.014	-0.2	-0.2	0.4
H18	-0.530	-5.332	-0.626	52.4	-72.6	-123.8
H19	-1.074	-3.103	1.220	0.3	0.3	-0.6
H20	0.421	-3.215	-1.504	0.0	0.3	0.0
H21	0.781	-0.882	-1.274	-0.1	0.0	0.1
H22	-0.911	-0.963	1.339	0.0	0.0	0.1
H23	-0.331	1.372	1.491	-0.2	0.3	0.6
H24	-1.279	2.866	-0.005	0.4	0.2	0.0
H25	-1.296	5.311	-0.354	-0.2	0.1	-0.1
H26	0.794	6.506	-0.920	0.0	0.1	0.1
H27	2.916	5.240	-1.115	0.2	0.2	0.1
H28	2.936	2.787	-0.718	0.0	-0.1	-0.1

# N#CC/C=C/C=N/S

Energy above the relaxed shape: 4.0 kcal/mol

atom	x (Å)	y (Å)	z (Å)	Fx (kcal/mol/Å)	Fy (kcal/mol/Å)	Fz (kcal/mol/Å)
N1	3.355	0.452	-0.932	38.5	-29.4	-10.0
C2	2.429	1.058	-0.666	-43.6	42.2	8.2
C3	1.278	1.934	-0.364	7.5	-19.1	17.5
C4	0.059	1.147	-0.026	-15.5	-19.6	10.3
C5	-0.018	-0.193	0.002	-20.6	13.0	3.2
C6	-1.253	-0.909	0.354	19.6	56.6	-6.7
N7	-1.232	-2.159	0.341	-27.5	-49.1	6.7
S8	-2.782	-2.869	0.744	25.0	-12.9	-6.4
H9	1.049	2.549	-1.207	3.9	13.6	-13.4
H10	1.540	2.564	0.495	0.9	0.9	-7.1
H11	-0.836	1.696	0.263	5.7	3.5	-2.9
H12	0.792	-0.820	-0.268	18.4	-9.8	-4.0
H13	-2.119	-0.286	0.584	-3.9	-2.3	1.9
H14	-2.309	-4.136	0.597	-8.4	12.5	2.5

# CC(=O)CCOC(=O)/C=C/P(C)C

Energy above the relaxed shape: 11.2 kcal/mol

atom	x (Å)	y (Å)	z (Å)	Fx (kcal/mol/Å)	Fy (kcal/mol/Å)	Fz (kcal/mol/Å)
C1	-1.397	-1.429	-3.843	-3.1	7.6	-43.7
C2	-0.795	-0.130	-3.405	43.8	-44.1	-3.8
O3	-1.420	0.856	-3.239	-35.5	50.3	7.5
C4	0.722	-0.149	-3.190	1.1	-9.1	-12.7
C5	1.203	0.928	-2.263	6.6	-15.9	22.1
O6	0.702	0.687	-0.918	-15.1	10.0	-8.9
C7	1.367	-0.205	-0.187	-30.9	19.5	26.5
O8	2.348	-0.736	-0.579	47.3	-32.7	-13.7
C9	0.798	-0.427	1.182	-54.9	65.8	-57.7
C10	-0.329	0.208	1.586	-9.9	14.5	-26.1
P11	-1.182	-0.073	3.162	-3.9	15.4	-5.7
C12	-1.202	1.690	3.780	-4.5	-3.5	-13.0
C13	0.193	-0.716	4.127	6.9	-4.3	56.4
H14	-2.420	-1.291	-4.198	4.0	1.4	3.2
H15	-0.799	-1.876	-4.661	-4.7	7.5	6.8
H16	-1.384	-2.150	-3.081	0.7	-19.5	29.8
H17	1.034	-1.130	-2.827	-0.4	0.6	1.7
H18	1.214	-0.054	-4.180	-6.9	2.2	8.9
H19	2.291	0.945	-2.211	-1.9	2.6	-3.0
H20	0.789	1.879	-2.494	-4.5	16.2	-8.5
H21	1.327	-1.072	1.741	38.2	-48.9	44.7
H22	-0.857	0.915	0.842	22.0	-28.1	28.3
H23	-1.878	2.279	3.129	10.6	-5.7	7.7
H24	-1.608	1.717	4.790	0.7	-1.2	0.3
H25	-0.189	2.109	3.771	-6.5	0.2	-0.3
H26	-0.102	-0.770	5.238	6.6	7.6	-35.4
H27	1.115	-0.122	4.061	-6.4	-1.5	-1.4
H28	0.429	-1.746	3.909	0.5	-6.9	-9.7